A distorted molecule, computed positions (Å) and forces (eV/Å, ±0.009). Atoms in the order of the SMILES, hydrogens last

**C=CO[C@@H](/C=C\c1ccc([N+](=O)[O-])cc1)C(C)=O**

Energy above the relaxed shape: 2.452 eV

C1: at (-2.417, 2.804, 0.382); force (2.216, -5.151, 3.218)
C2: at (-2.198, 2.173, 1.626); force (-4.250, 9.053, -0.492)
O3: at (-1.773, 1.060, 2.015); force (1.398, -3.834, -0.139)
C4: at (-1.319, 0.244, 0.920); force (-1.284, 0.062, 0.018)
C5: at (-0.717, -0.889, 1.556); force (1.472, -2.896, 2.163)
C6: at (0.455, -1.475, 1.258); force (1.041, -0.828, 0.095)
C7: at (1.389, -1.104, 0.162); force (1.456, -0.588, 1.866)
C8: at (2.760, -1.138, 0.420); force (0.609, -0.750, 0.848)
C9: at (3.695, -0.814, -0.544); force (2.148, 0.213, -0.751)
C10: at (3.258, -0.417, -1.826); force (-1.631, -0.155, 3.543)
N11: at (4.142, 0.041, -2.750); force (4.726, 0.272, -4.127)
O12: at (3.710, 0.375, -3.879); force (0.251, -0.070, 1.597)
O13: at (5.415, -0.032, -2.536); force (-3.060, 0.324, 0.116)
C14: at (1.885, -0.302, -2.043); force (4.171, 0.066, -1.595)
C15: at (1.097, -0.724, -1.101); force (-8.404, -0.238, 0.694)
C16: at (-2.489, -0.289, 0.033); force (-1.207, 1.378, 3.559)
C17: at (-3.835, -0.536, 0.750); force (0.786, -0.122, -1.208)
O18: at (-2.311, -0.476, -1.108); force (0.488, -0.693, -3.000)
H19: at (-2.724, 3.756, 0.245); force (-1.030, 2.678, 0.155)
H20: at (-2.034, 2.262, -0.434); force (0.121, -0.278, -1.364)
H21: at (-2.595, 2.848, 2.537); force (1.052, -1.715, -1.800)
H22: at (-0.645, 0.806, 0.303); force (0.378, 0.262, -0.323)
H23: at (-1.171, -1.360, 2.476); force (-0.031, 1.033, -1.189)
H24: at (0.869, -2.298, 1.948); force (-0.874, 1.337, -1.139)
H25: at (3.101, -1.507, 1.386); force (0.048, 0.257, -0.125)
H26: at (4.836, -0.834, -0.381); force (-2.139, -0.060, -0.066)
H27: at (1.558, 0.013, -2.965); force (-0.820, 0.668, -1.792)
H28: at (-0.063, -0.691, -1.356); force (2.467, -0.110, 0.451)
H29: at (-4.299, 0.428, 1.029); force (0.071, -0.640, -0.394)
H30: at (-4.390, -1.187, 0.047); force (-0.181, 0.764, 0.503)
H31: at (-3.635, -1.100, 1.638); force (0.015, -0.240, 0.680)